Calculated heats of reaction (isolated molecules, 298.15 K, ±0.6 kcal/mol)

reaction                                                                                 type                                                            ΔH (kcal/mol)  Gibbs energy of reaction (kcal/mol)  log10 K
CC(C)c1onc(F)c1[N+](=O)[O-] + O (water) = CC(C)c1cc(F)no1 + O[N+](=O)[O-] (nitric acid)  reverse of the nitration of the aromatic ring with nitric acid  21.7           20.2                                 -14.8
CC(CCl)c1cc(F)no1 + Cl (hydrogen chloride) = CC(C)c1cc(F)no1 + ClCl (chlorine)           reverse of the chlorination of a saturated carbon               27.6           27.1                                 -19.8
CC(C)(Cl)c1cc(F)no1 + Cl (hydrogen chloride) = CC(C)c1cc(F)no1 + ClCl (chlorine)         reverse of the chlorination of a saturated carbon               29.9           28.9                                 -21.2
CCC (propane) + Cc1cc(F)no1 = CC(C)c1cc(F)no1 + C (methane)                              reverse of the exchange of groups with methane                  -3.7           -1.7                                 1.2